# Tautomeric equilibria, computed (isolated molecules, 298.15 K, ±2 kJ/mol)

{"tautomer_a": "c1cc(-c2c[nH]nn2)ccn1", "tautomer_b": "c1cc(-c2cnn[nH]2)ccn1", "delta_h_a_to_b_kj_per_mol": 7.3, "delta_g_a_to_b_kj_per_mol": 6.8}
{"tautomer_a": "c1cc(-c2cn[nH]n2)ccn1", "tautomer_b": "c1cc(-c2cnn[nH]2)ccn1", "delta_h_a_to_b_kj_per_mol": 20.9, "delta_g_a_to_b_kj_per_mol": 20.3}
{"tautomer_a": "C1=CC(=C2C=NN=N2)C=CN1", "tautomer_b": "c1cc(-c2cnn[nH]2)ccn1", "delta_h_a_to_b_kj_per_mol": -89.9, "delta_g_a_to_b_kj_per_mol": -90.5}
{"tautomer_a": "CC(=O)N1CCC=C1O", "tautomer_b": "CC(=O)N1CCCC1=O", "delta_h_a_to_b_kj_per_mol": -80.7, "delta_g_a_to_b_kj_per_mol": -79.3}
{"tautomer_a": "C=C(O)N1CCCC1=O", "tautomer_b": "CC(=O)N1CCCC1=O", "delta_h_a_to_b_kj_per_mol": -70.4, "delta_g_a_to_b_kj_per_mol": -73.1}
{"tautomer_a": "C=C(O)N1CCC=C1O", "tautomer_b": "CC(=O)N1CCCC1=O", "delta_h_a_to_b_kj_per_mol": -193.9, "delta_g_a_to_b_kj_per_mol": -195.7}
{"tautomer_a": "C=C(O)Oc1cccc(N=C(C)O)c1O", "tautomer_b": "CC(=O)Nc1cccc(OC(C)=O)c1O", "delta_h_a_to_b_kj_per_mol": -156.2, "delta_g_a_to_b_kj_per_mol": -161.3}
{"tautomer_a": "C=C(O)Oc1cccc(NC(C)=O)c1O", "tautomer_b": "CC(=O)Nc1cccc(OC(C)=O)c1O", "delta_h_a_to_b_kj_per_mol": -105.8, "delta_g_a_to_b_kj_per_mol": -110.3}
{"tautomer_a": "CC(=O)Oc1cccc(N=C(C)O)c1O", "tautomer_b": "CC(=O)Nc1cccc(OC(C)=O)c1O", "delta_h_a_to_b_kj_per_mol": -48.8, "delta_g_a_to_b_kj_per_mol": -49.5}
{"tautomer_a": "C=C(O)OC1=CC=CC(NC(C)=O)C1=O", "tautomer_b": "CC(=O)Nc1cccc(OC(C)=O)c1O", "delta_h_a_to_b_kj_per_mol": -202.0, "delta_g_a_to_b_kj_per_mol": -202.4}